**Computed proton affinities of FCCSSCC1CC1 (isolated molecules, 298.15 K, machine-learned potential, ±0.5 kcal/mol)**

ion formed: atom | proton affinity (kcal/mol)
FCCS[SH+]CC1CC1: S | 199.1
FCC[SH+]SCC1CC1: S | 195.3